# Enthalpies of isomers, calculated (gas phase, 298.15 K)

## C12H17NO (±1 kJ/mol)

{"isomer": "COc1ccc([C@@H]2CC[C@H](N)C2)cc1", "relative_enthalpy_kj_per_mol": 0}
{"isomer": "COc1ccc([C@@H]2CC[C@@H](N)C2)cc1", "relative_enthalpy_kj_per_mol": 2}

## C14H23NO2 (±1.1 kJ/mol)

{"isomer": "O=C(N[C@@]12CCCCO[C@H]1CC2)C1CCCC1", "relative_enthalpy_kj_per_mol": 0}
{"isomer": "O=C(N[C@@]12CCCCO[C@@H]1CC2)C1CCCC1", "relative_enthalpy_kj_per_mol": 2}

## C14H19NO2 (±1.1 kJ/mol)

{"isomer": "O=C(N[C@@H]1CCC[C@@H]2CCC[C@H]21)c1ccoc1", "relative_enthalpy_kj_per_mol": 0}
{"isomer": "O=C(N[C@@H]1CCC[C@H]2CCC[C@H]21)c1ccoc1", "relative_enthalpy_kj_per_mol": 2}
{"isomer": "O=C(N[C@@H]1CCC[C@@H]2CCC[C@@H]21)c1ccoc1", "relative_enthalpy_kj_per_mol": 4}
{"isomer": "O=C(N[C@@H]1CCC[C@H]2CCC[C@@H]21)c1ccoc1", "relative_enthalpy_kj_per_mol": 4}

## C9H17BClNO4S (±1.1 kJ/mol)

{"isomer": "NS(=O)(=O)[C@@H]1C[C@@H]2[C@@H](CC[C@H]2Cl)C[C@H]1B(O)O", "relative_enthalpy_kj_per_mol": 0}
{"isomer": "NS(=O)(=O)[C@@H]1C[C@@H]2[C@@H](CC[C@@H]2Cl)C[C@@H]1B(O)O", "relative_enthalpy_kj_per_mol": 2}
{"isomer": "NS(=O)(=O)[C@@H]1C[C@@H]2[C@H](CC[C@@H]2Cl)C[C@H]1B(O)O", "relative_enthalpy_kj_per_mol": 6}
{"isomer": "NS(=O)(=O)[C@@H]1C[C@@H]2[C@H](CC[C@H]2Cl)C[C@H]1B(O)O", "relative_enthalpy_kj_per_mol": 9}

## C3H3N3O5 (±0.9 kJ/mol)

{"isomer": "O=C1N[C@@H]([N+](=O)[O-])[C@@H]1[N+](=O)[O-]", "relative_enthalpy_kj_per_mol": 0}
{"isomer": "O=C1N[C@@H]([N+](=O)[O-])[C@H]1[N+](=O)[O-]", "relative_enthalpy_kj_per_mol": 9}

## C8H12O2S (±2 kJ/mol)

{"isomer": "CC(=O)[C@@H]1C[C@@H](S)CCC1=O", "relative_enthalpy_kj_per_mol": 0}
{"isomer": "CC(=O)C[C@@H]1CC[C@@H](S)C1=O", "relative_enthalpy_kj_per_mol": 2}
{"isomer": "CC(=O)[C@@H]1CCC(=O)[C@@H](S)C1", "relative_enthalpy_kj_per_mol": 4}
{"isomer": "CS[C@@H]1C[C@@H](C=O)CCC1=O", "relative_enthalpy_kj_per_mol": 33}
{"isomer": "CS[C@@H]1CCC(=O)[C@@H](C=O)C1", "relative_enthalpy_kj_per_mol": 38}
{"isomer": "C=C(C)C(=O)CCC(=O)SC", "relative_enthalpy_kj_per_mol": 40}
{"isomer": "C=CCC(=O)CCC(=O)SC", "relative_enthalpy_kj_per_mol": 59}
{"isomer": "CS[C@@H]1C[C@@H](C2CC2)OC1=O", "relative_enthalpy_kj_per_mol": 70}
{"isomer": "CS[C@@H]1C[C@@H](C2CC2)C(=O)O1", "relative_enthalpy_kj_per_mol": 73}
{"isomer": "C=C/C=C(\\CCO)C(=O)SC", "relative_enthalpy_kj_per_mol": 105}
{"isomer": "C=C/C=C(\\C(=O)CC)[S@@](C)=O", "relative_enthalpy_kj_per_mol": 190}
{"isomer": "C=C/C=C(\\CC)C(=O)[S@@](C)=O", "relative_enthalpy_kj_per_mol": 195}